# Reaction energies, calculated (gas phase, 298.15 K, ±3 kJ/mol)

| reaction | type | heat of reaction (kJ/mol) |
| --- | --- | --- |
| FC1CCC(Cl)C(F)O1 + Cl (hydrogen chloride) -> FC1CCCC(F)O1 + ClCl (chlorine) | reverse of the chlorination of a saturated carbon | 121 |
| FC1CCCC(F)(Cl)O1 + Cl (hydrogen chloride) -> FC1CCCC(F)O1 + ClCl (chlorine) | reverse of the chlorination of a saturated carbon | 127 |
| O=[N+]([O-])c1cccc(C2CCCC(F)O2)c1 + O (water) -> FC1CCCC(c2ccccc2)O1 + O[N+](=O)[O-] (nitric acid) | reverse of the nitration of the aromatic ring with nitric acid | 129 |
| FC1(Cl)CCCC(c2ccccc2)O1 + Cl (hydrogen chloride) -> FC1CCCC(c2ccccc2)O1 + ClCl (chlorine) | reverse of the chlorination of a saturated carbon | 134 |
| FC1CCCC(c2ccc(Cl)cc2)O1 + Cl (hydrogen chloride) -> FC1CCCC(c2ccccc2)O1 + ClCl (chlorine) | reverse of the chlorination of the aromatic ring | 123 |
| O=[N+]([O-])c1ccccc1C1CCCC(F)O1 + O (water) -> FC1CCCC(c2ccccc2)O1 + O[N+](=O)[O-] (nitric acid) | reverse of the nitration of the aromatic ring with nitric acid | 111 |
| FC1CCCC(c2cccc(Cl)c2)O1 + Cl (hydrogen chloride) -> FC1CCCC(c2ccccc2)O1 + ClCl (chlorine) | reverse of the chlorination of the aromatic ring | 124 |
| FC1CC(Cl)CC(c2ccccc2)O1 + Cl (hydrogen chloride) -> FC1CCCC(c2ccccc2)O1 + ClCl (chlorine) | reverse of the chlorination of a saturated carbon | 124 |
| NC(=O)C1CCCC(Br)O1 -> N#CC1CCCC(Br)O1 + O (water) | reverse of the addition of water to the C≡N bond | 97 |
| N#CC1CC(Cl)CC(Br)O1 + Cl (hydrogen chloride) -> N#CC1CCCC(Br)O1 + ClCl (chlorine) | reverse of the chlorination of a saturated carbon | 123 |
| C#N (hydrogen cyanide) + CC1CCCC(Br)O1 -> N#CC1CCCC(Br)O1 + C (methane) | reverse of the exchange of groups with methane | -9 |
| N#CC1CCCC(N)O1 + Br (hydrogen bromide) -> N#CC1CCCC(Br)O1 + N (ammonia) | reverse of the exchange of bromine for amino | 6 |
| N#CC1OC(Br)CCC1Cl + Cl (hydrogen chloride) -> N#CC1CCCC(Br)O1 + ClCl (chlorine) | reverse of the chlorination of a saturated carbon | 115 |
| N#CC1CCC=CO1 + Br (hydrogen bromide) -> N#CC1CCCC(Br)O1 | reverse of the loss of hydrogen bromide | -67 |
| N#CC1CCCC(Cl)O1 + Br (hydrogen bromide) -> N#CC1CCCC(Br)O1 + Cl (hydrogen chloride) | reverse of the exchange of bromine for chlorine | -7 |
| NC(=O)C1CCCC(C(=O)O)O1 -> N#CC1CCCC(C(=O)O)O1 + O (water) | reverse of the addition of water to the C≡N bond | 95 |
| C#N (hydrogen cyanide) + CC1CCCC(C(=O)O)O1 -> N#CC1CCCC(C(=O)O)O1 + C (methane) | reverse of the exchange of groups with methane | -10 |
| CC1CCCC(C#N)O1 + O=CO (formic acid) -> N#CC1CCCC(C(=O)O)O1 + C (methane) | reverse of the exchange of groups with methane | -16 |
| N#CC1CC(Cl)CC(C(=O)O)O1 + Cl (hydrogen chloride) -> N#CC1CCCC(C(=O)O)O1 + ClCl (chlorine) | reverse of the chlorination of a saturated carbon | 122 |
| N#CC1CCCCO1 + O=C=O (carbon dioxide) -> N#CC1CCCC(C(=O)O)O1 | reverse of the loss of carbon dioxide | 32 |
| COC(=O)C1CCCC(C#N)O1 + O (water) -> N#CC1CCCC(C(=O)O)O1 + CO (methanol) | reverse of the esterification with methanol | 19 |
| CNC(=O)C1CCCC(C#N)O1 + O (water) -> N#CC1CCCC(C(=O)O)O1 + CN (methylamine) | reverse of the condensation of the acid with methylamine | 45 |
| N#CC1CCCC(Cl)(C(=O)O)O1 + Cl (hydrogen chloride) -> N#CC1CCCC(C(=O)O)O1 + ClCl (chlorine) | reverse of the chlorination of a saturated carbon | 123 |
| N#CC1(Cl)CCCC(C(N)=O)O1 + Cl (hydrogen chloride) -> N#CC1CCCC(C(N)=O)O1 + ClCl (chlorine) | reverse of the chlorination of a saturated carbon | 118 |
| N (ammonia) + N#CC1CCCC(C(=O)O)O1 -> N#CC1CCCC(C(N)=O)O1 + O (water) | reverse of the hydrolysis of the C(=O)-N bond | -20 |
| CC1CCCC(C#N)O1 + NC=O (formamide) -> N#CC1CCCC(C(N)=O)O1 + C (methane) | reverse of the exchange of groups with methane | -30 |
| N#CC1OC(C(N)=O)CCC1Cl + Cl (hydrogen chloride) -> N#CC1CCCC(C(N)=O)O1 + ClCl (chlorine) | reverse of the chlorination of a saturated carbon | 119 |
| C#N (hydrogen cyanide) + CC1CCCC(C(N)=O)O1 -> N#CC1CCCC(C(N)=O)O1 + C (methane) | reverse of the exchange of groups with methane | -14 |
| NC(=O)C1CCCC(C(N)=O)O1 -> N#CC1CCCC(C(N)=O)O1 + O (water) | reverse of the addition of water to the C≡N bond | 89 |